**Isomers of C11H15NO (computed, isolated molecules, 298.15 K, ±1 kJ/mol)**

| isomer | relative enthalpy (kJ/mol) |
| --- | --- |
| O[C@@H]1CC[C@@H](c2ccncc2)CC1 | 0 |
| O[C@@H]1CC[C@H](c2ccncc2)CC1 | 0 |